Enthalpies of isomers (computed, isolated molecules, 298.15 K)

C8H6FNO4 (±0.6 kcal/mol)

{"isomer": "COC(=O)c1ccc([N+](=O)[O-])c(F)c1", "relative_enthalpy_kcal_per_mol": 8.8}
{"isomer": "O=C(OCF)c1cccc([N+](=O)[O-])c1", "relative_enthalpy_kcal_per_mol": 0.0}
{"isomer": "CC(=O)Oc1cc(F)ccc1[N+](=O)[O-]", "relative_enthalpy_kcal_per_mol": 5.7}
{"isomer": "O=C(OC[N+](=O)[O-])c1cccc(F)c1", "relative_enthalpy_kcal_per_mol": 2.6}

C11H10N2O2 (±0.2 kcal/mol)

{"isomer": "C#C/C=N\\OC(=O)Cc1ccc(N)cc1", "relative_enthalpy_kcal_per_mol": 0.0}
{"isomer": "C#C/C=N/OC(=O)Cc1ccc(N)cc1", "relative_enthalpy_kcal_per_mol": 0.1}

C8H9N7O3 (±0.3 kcal/mol)

{"isomer": "C/C(=N/c1cnon1)n1cnnc1CC[N+](=O)[O-]", "relative_enthalpy_kcal_per_mol": 2.4}
{"isomer": "C/C(=N\\c1cnon1)n1cnnc1CC[N+](=O)[O-]", "relative_enthalpy_kcal_per_mol": 0.0}

C13H15BrF3N3O3 (±0.3 kcal/mol)

{"isomer": "CO[C@@]1(N(N)C#Cn2cccc2)CC[C@@H](OC(F)(F)F)O[C@H]1Br", "relative_enthalpy_kcal_per_mol": 2.5}
{"isomer": "CO[C@@]1(N(N)C#Cn2cccc2)CC[C@H](OC(F)(F)F)O[C@H]1Br", "relative_enthalpy_kcal_per_mol": 1.0}
{"isomer": "CO[C@@]1(N(N)C#Cn2cccc2)CC[C@@H](OC(F)(F)F)O[C@@H]1Br", "relative_enthalpy_kcal_per_mol": 0.3}
{"isomer": "CO[C@@]1(N(N)C#Cn2cccc2)CC[C@H](OC(F)(F)F)O[C@@H]1Br", "relative_enthalpy_kcal_per_mol": 0.0}

C11H12O3S (±0.2 kcal/mol)

{"isomer": "C[S@@](=O)C(=O)/C=C/[C@H](O)c1ccccc1", "relative_enthalpy_kcal_per_mol": 1.1}
{"isomer": "C[S@@](=O)C(=O)/C=C/[C@@H](O)c1ccccc1", "relative_enthalpy_kcal_per_mol": 1.1}
{"isomer": "C[S@@](=O)C(=O)/C=C\\[C@@H](O)c1ccccc1", "relative_enthalpy_kcal_per_mol": 0.0}
{"isomer": "C[S@@](=O)C(=O)/C=C\\[C@H](O)c1ccccc1", "relative_enthalpy_kcal_per_mol": 0.0}

C4H10N2OSSi (±0.19 kcal/mol)

{"isomer": "C[S@@](=O)C[C@@](N)([SiH3])C#N", "relative_enthalpy_kcal_per_mol": 0.0}
{"isomer": "C[S@@](=O)C[C@](N)([SiH3])C#N", "relative_enthalpy_kcal_per_mol": 0.6}